Enthalpies of homolysis (calculated, isolated molecules, 298.15 K, from a machine-learned potential, ±2 kJ/mol)

CC(C)C1(C(=O)c2ccsn2)Cc2ncnnc2O1

| bond | radicals formed | enthalpy of homolysis (kJ/mol) |
| --- | --- | --- |
| C-C | isopropyl radical, C[CH]C + O=C([C]1Cc2ncnnc2O1)c1ccsn1 | 318 |
| C-C | CC(C)[C]1Cc2ncnnc2O1 + O=[C]c1ccsn1 | 339 |
| C-H | CC(C)C1(C(=O)c2ccsn2)[CH]c2ncnnc2O1 + hydrogen atom, [H] | 360 |
| C-C | methyl radical, [CH3] + C[CH]C1(C(=O)c2ccsn2)Cc2ncnnc2O1 | 372 |
| C-C | CC(C)C1([C]=O)Cc2ncnnc2O1 + [c]1ccsn1 | 408 |
| C-H | C[C](C)C1(C(=O)c2ccsn2)Cc2ncnnc2O1 + hydrogen atom, [H] | 408 |
| C-H | [CH2]C(C)C1(C(=O)c2ccsn2)Cc2ncnnc2O1 + hydrogen atom, [H] | 424 |
| C-H | CC(C)C1(C(=O)c2ccsn2)Cc2n[c]nnc2O1 + hydrogen atom, [H] | 465 |
| C-H | CC(C)C1(C(=O)c2c[c]sn2)Cc2ncnnc2O1 + hydrogen atom, [H] | 493 |
| C-H | CC(C)C1(C(=O)c2[c]csn2)Cc2ncnnc2O1 + hydrogen atom, [H] | 495 |

CC(C)C1(C)CCCN1

| bond | radicals formed | enthalpy of homolysis (kJ/mol) |
| --- | --- | --- |
| C-C | isopropyl radical, C[CH]C + C[C]1CCCN1 | 325 |
| C-C | CC(C)[C]1CCCN1 + methyl radical, [CH3] | 334 |
| C-C | methyl radical, [CH3] + C[CH]C1(C)CCCN1 | 364 |
| C-H | CC(C)C1(C)CC[CH]N1 + hydrogen atom, [H] | 376 |
| N-H | CC(C)C1(C)CCC[N]1 + hydrogen atom, [H] | 383 |
| C-H | C[C](C)C1(C)CCCN1 + hydrogen atom, [H] | 405 |
| C-H | CC(C)C1(C)C[CH]CN1 + hydrogen atom, [H] | 405 |
| C-H | CC(C)C1(C)[CH]CCN1 + hydrogen atom, [H] | 410 |
| C-H | [CH2]C1(C(C)C)CCCN1 + hydrogen atom, [H] | 422 |
| C-H | [CH2]C(C)C1(C)CCCN1 + hydrogen atom, [H] | 423 |